## Conformers (computed, isolated molecules, atoms numbered as in the SMILES, hydrogens last, ±0.1 kcal/mol)

### COc1ccc(/C=N\O)c2c(C(=O)N[C@@H]3CCCCO3)[nH]nc12

conformer	shape	ΔE (kcal/mol)
1	C1-O2-C3-C4 -167°; C5-C6-C7-N8 133°; C7-N8-O9-H30 -179°; C10-C11-C12-O13 169°; C11-C12-N14-C15 -176°; N14 on C15 equatorial	0.00
2	C1-O2-C3-C4 1°; C5-C6-C7-N8 -42°; C7-N8-O9-H30 -177°; C10-C11-C12-O13 159°; C11-C12-N14-C15 160°; N14 on C15 equatorial	1.62
3	C1-O2-C3-C4 1°; C5-C6-C7-N8 21°; C7-N8-O9-H30 177°; C10-C11-C12-O13 -32°; C11-C12-N14-C15 -177°; N14 on C15 equatorial	2.51
4	C1-O2-C3-C4 169°; C5-C6-C7-N8 -42°; C7-N8-O9-H30 -177°; C10-C11-C12-O13 161°; C11-C12-N14-C15 162°; N14 on C15 equatorial	3.04
5	C1-O2-C3-C4 0°; C5-C6-C7-N8 -108°; C7-N8-O9-H30 -176°; C10-C11-C12-O13 159°; C11-C12-N14-C15 -174°; hydrogen bond N14-H···O9 1.90 Å	4.09

### COc1ccc(C[C@@H](Cc2csnn2)OC)cn1

conformer	shape	ΔE (kcal/mol)
1	C1-O2-C3-C4 -180°; C5-C6-C7-C8 -83°; C6-C7-C8-C9 178°; C7-C8-C9-C10 -176°; C8-C9-C10-C11 -94°	0.00
2	C1-O2-C3-C4 -179°; C5-C6-C7-C8 101°; C6-C7-C8-C9 -66°; C7-C8-C9-C10 64°; C8-C9-C10-C11 50°	0.01
3	C1-O2-C3-C4 180°; C5-C6-C7-C8 78°; C6-C7-C8-C9 169°; C7-C8-C9-C10 54°; C8-C9-C10-C11 72°	0.29
4	C1-O2-C3-C4 179°; C5-C6-C7-C8 -74°; C6-C7-C8-C9 -69°; C7-C8-C9-C10 63°; C8-C9-C10-C11 52°	0.48
5	C1-O2-C3-C4 180°; C5-C6-C7-C8 -92°; C6-C7-C8-C9 170°; C7-C8-C9-C10 54°; C8-C9-C10-C11 67°	0.61

### COc1ccc(C[C@@H](F)[C@@H]2[C@H](C)NC[C@@H]2S(N)(=O)=O)s1

conformer	shape	ΔE (kcal/mol)
1	C1-O2-C3-C4 0°; C5-C6-C7-C8 68°; C6-C7-C8-F9 -68°; C7-C8-C10-C11 -172°; C14-C15-S16-N17 68°	0.00
2	C1-O2-C3-C4 0°; C5-C6-C7-C8 74°; C6-C7-C8-F9 -71°; C7-C8-C10-C11 -163°; C14-C15-S16-N17 54°	1.03
3	C1-O2-C3-C4 1°; C5-C6-C7-C8 118°; C6-C7-C8-F9 178°; C7-C8-C10-C11 -58°; C14-C15-S16-N17 -59°	1.99
4	C1-O2-C3-C4 -1°; C5-C6-C7-C8 103°; C6-C7-C8-F9 70°; C7-C8-C10-C11 -161°; C14-C15-S16-N17 56°	2.18
5	C1-O2-C3-C4 176°; C5-C6-C7-C8 -92°; C6-C7-C8-F9 70°; C7-C8-C10-C11 -160°; C14-C15-S16-N17 57°	3.09